Effects of one substituent (calculated, gas phase, 298.15 K, ±0.6 kcal/mol)

Bond dissociation enthalpy:

{"substituent": "4-fluorophenyl", "molecule": "N#CC(CC=O)c1ccc(F)cc1", "product": "N#C[C](CC=O)c1ccc(F)cc1 + [H]", "bond_dissociation_enthalpy_kcal_per_mol": 83.2}
{"substituent": "hydroxy", "molecule": "N#CC(O)CC=O", "product": "N#C[C](O)CC=O + [H]", "bond_dissociation_enthalpy_kcal_per_mol": 86.0}
{"substituent": "mercapto", "molecule": "N#CC(S)CC=O", "product": "N#C[C](S)CC=O + [H]", "bond_dissociation_enthalpy_kcal_per_mol": 86.4}
{"substituent": "methyl", "molecule": "CC(C#N)CC=O", "product": "C[C](C#N)CC=O + [H]", "bond_dissociation_enthalpy_kcal_per_mol": 90.9}
{"substituent": "isopropyl", "molecule": "CC(C)C(C#N)CC=O", "product": "CC(C)[C](C#N)CC=O + [H]", "bond_dissociation_enthalpy_kcal_per_mol": 91.5}
{"substituent": "methylsulfonyl", "molecule": "CS(=O)(=O)C(C#N)CC=O", "product": "CS(=O)(=O)[C](C#N)CC=O + [H]", "bond_dissociation_enthalpy_kcal_per_mol": 92.5}
{"substituent": "H", "molecule": "N#CCCC=O", "product": "N#C[CH]CC=O + [H]", "bond_dissociation_enthalpy_kcal_per_mol": 93.5}
{"substituent": "difluoromethyl", "molecule": "N#CC(CC=O)C(F)F", "product": "N#C[C](CC=O)C(F)F + [H]", "bond_dissociation_enthalpy_kcal_per_mol": 94.0}

{"substituent": "ethyl", "molecule": "CCN1CCC(C(N)=O)CC1", "product": "CCN1[CH]CC(C(N)=O)CC1 + [H]", "bond_dissociation_enthalpy_kcal_per_mol": 91.1}
{"substituent": "carbamoyl", "molecule": "NC(=O)C1CCN(C(N)=O)CC1", "product": "NC(=O)C1C[CH]N(C(N)=O)CC1 + [H]", "bond_dissociation_enthalpy_kcal_per_mol": 91.4}
{"substituent": "H", "molecule": "NC(=O)C1CCNCC1", "product": "NC(=O)C1C[CH]NCC1 + [H]", "bond_dissociation_enthalpy_kcal_per_mol": 91.6}
{"substituent": "cyclopropyl", "molecule": "NC(=O)C1CCN(C2CC2)CC1", "product": "NC(=O)C1C[CH]N(C2CC2)CC1 + [H]", "bond_dissociation_enthalpy_kcal_per_mol": 91.7}
{"substituent": "methyl", "molecule": "CN1CCC(C(N)=O)CC1", "product": "CN1[CH]CC(C(N)=O)CC1 + [H]", "bond_dissociation_enthalpy_kcal_per_mol": 91.8}
{"substituent": "benzyl", "molecule": "NC(=O)C1CCN(Cc2ccccc2)CC1", "product": "NC(=O)C1C[CH]N(Cc2ccccc2)CC1 + [H]", "bond_dissociation_enthalpy_kcal_per_mol": 92.0}
{"substituent": "acetyl", "molecule": "CC(=O)N1CCC(C(N)=O)CC1", "product": "CC(=O)N1[CH]CC(C(N)=O)CC1 + [H]", "bond_dissociation_enthalpy_kcal_per_mol": 92.0}
{"substituent": "amino", "molecule": "NC(=O)C1CCN(N)CC1", "product": "NC(=O)C1C[CH]N(N)CC1 + [H]", "bond_dissociation_enthalpy_kcal_per_mol": 92.6}
{"substituent": "ethynyl", "molecule": "C#CN1CCC(C(N)=O)CC1", "product": "C#CN1[CH]CC(C(N)=O)CC1 + [H]", "bond_dissociation_enthalpy_kcal_per_mol": 93.2}
{"substituent": "mercapto", "molecule": "NC(=O)C1CCN(S)CC1", "product": "NC(=O)C1C[CH]N(S)CC1 + [H]", "bond_dissociation_enthalpy_kcal_per_mol": 93.5}
{"substituent": "trifluoromethyl", "molecule": "NC(=O)C1CCN(C(F)(F)F)CC1", "product": "NC(=O)C1C[CH]N(C(F)(F)F)CC1 + [H]", "bond_dissociation_enthalpy_kcal_per_mol": 95.0}
{"substituent": "formyl", "molecule": "NC(=O)C1CCN(C=O)CC1", "product": "NC(=O)C1C[CH]N(C=O)CC1 + [H]", "bond_dissociation_enthalpy_kcal_per_mol": 95.6}

Deprotonation enthalpy:

{"substituent": "nitro", "molecule": "CC(C)C(NC(=O)c1ccccc1)[N+](=O)[O-]", "product": "CC(C)[C-](NC(=O)c1ccccc1)[N+](=O)[O-]", "deprotonation_enthalpy_kcal_per_mol": 344.9}
{"substituent": "formyl", "molecule": "CC(C)C(C=O)NC(=O)c1ccccc1", "product": "CC(C)[C-](C=O)NC(=O)c1ccccc1", "deprotonation_enthalpy_kcal_per_mol": 349.8}
{"substituent": "acetyl", "molecule": "CC(=O)C(NC(=O)c1ccccc1)C(C)C", "product": "CC(=O)[C-](NC(=O)c1ccccc1)C(C)C", "deprotonation_enthalpy_kcal_per_mol": 354.2}
{"substituent": "carboxy", "molecule": "CC(C)C(NC(=O)c1ccccc1)C(=O)O", "product": "CC(C)[C-](NC(=O)c1ccccc1)C(=O)O", "deprotonation_enthalpy_kcal_per_mol": 359.5}
{"substituent": "methoxycarbonyl", "molecule": "COC(=O)C(NC(=O)c1ccccc1)C(C)C", "product": "COC(=O)[C-](NC(=O)c1ccccc1)C(C)C", "deprotonation_enthalpy_kcal_per_mol": 360.3}
{"substituent": "cyano", "molecule": "CC(C)C(C#N)NC(=O)c1ccccc1", "product": "CC(C)[C-](C#N)NC(=O)c1ccccc1", "deprotonation_enthalpy_kcal_per_mol": 360.9}
{"substituent": "methylsulfonyl", "molecule": "CC(C)C(NC(=O)c1ccccc1)S(C)(=O)=O", "product": "CC(C)[C-](NC(=O)c1ccccc1)S(C)(=O)=O", "deprotonation_enthalpy_kcal_per_mol": 362.7}
{"substituent": "carbamoyl", "molecule": "CC(C)C(NC(=O)c1ccccc1)C(N)=O", "product": "CC(C)[C-](NC(=O)c1ccccc1)C(N)=O", "deprotonation_enthalpy_kcal_per_mol": 363.2}